**Computed bonds broken and formed (isolated molecules, 298.15 K, bond dissociation enthalpies in kJ/mol, ±3 kJ/mol)**

O=[N+]([O-])c1c(O)cccc1C(F)(F)F + ammonia, N → Nc1cccc(C(F)(F)F)c1[N+](=O)[O-] + water, O; broken C-O in O=[N+]([O-])c1c(O)cccc1C(F)(F)F 487.4, N-H in ammonia, N 448.6; formed C-N in Nc1cccc(C(F)(F)F)c1[N+](=O)[O-] 456.2, O-H in water, O 496.4; ΔH 936.0 - 952.6 = -16.6 kJ/mol